## Isomers, computed (isolated molecules, 298.15 K, from a machine-learned potential, ±0.01 eV)

### C11H16ClF2N3O

isomer: ΔH relative to the lowest isomer listed (eV)
C#CC[C@](C)(Cl)[C@]1(/C=N/O)CNN(C(F)F)[C@H]1C: 0.000
C#CC[C@](C)(Cl)[C@]1(/C=N\O)CNN(C(F)F)[C@H]1C: 0.170
C#CC[C@](C)(Cl)[C@@]1(/C=N/O)CNN(C(F)F)[C@H]1C: 0.197
C#CC[C@](C)(Cl)[C@]1(/C=N/O)CNN(C(F)F)[C@@H]1C: 0.211

### C7H7FN2

N/N=C/c1ccc(F)cc1: 0.000
N/N=C\c1ccc(F)cc1: 0.119

### C12H13N

CC#C/C(C)=C\c1ccc(N)cc1: 0.000
CC#C/C(C)=C/c1ccc(N)cc1: 0.070